Computed geometry and vibrations (gas phase, Å, at the energy minimum):

CCS(=O)(=O)c1cc([Si](C)(C)CC(C)(C)C)n[nH]1, C12H24N2O2SSi:

Vibrational wavenumbers, cm⁻¹: 12, 17, 27, 56, 69, 76, 103, 119, 137, 150, 159, 168, 184, 198, 210, 219, 219, 240, 257, 282, 288, 300, 307, 319, 335, 361, 370, 391, 401, 440, 466, 478, 514, 575, 606, 643, 670, 688, 699, 711, 734, 754, 770, 776, 784, 813, 839, 852, 862, 942, 950, 958, 964, 973, 994, 1020, 1033, 1047, 1062, 1087, 1105, 1140, 1166, 1171, 1193, 1252, 1269, 1280, 1290, 1294, 1299, 1311, 1314, 1341, 1381, 1400, 1400, 1404, 1420, 1425, 1443, 1454, 1456, 1461, 1466, 1468, 1471, 1486, 1489, 1491, 1505, 1512, 1513, 1514, 1521, 1541, 2979, 3017, 3020, 3024, 3026, 3029, 3033, 3051, 3063, 3090, 3094, 3099, 3100, 3103, 3108, 3114, 3115, 3120, 3123, 3128, 3131, 3146, 3258, 3641
Zero-point energy: 926.7 kJ/mol
Entropy at 298.15 K (vibrations below 60 cm^-1 counted as 60): 651.5 J/(mol K)
Rotational constants (GHz): 0.561, 0.193, 0.169

42
CCS(=O)(=O)c1cc([Si](C)(C)CC(C)(C)C)n[nH]1
C -4.16 -0.35 -0.77
C -4.26 1.11 -0.37
S -3.87 1.38 1.34
O -4.66 0.47 2.13
O -3.91 2.79 1.58
C -2.23 0.82 1.49
C -1.02 1.34 1.08
C -0.06 0.37 1.44
Si 1.79 0.37 1.14
C 2.48 1.96 1.84
C 2.51 -1.10 2.05
C 2.12 0.42 -0.71
C 1.81 -0.77 -1.64
C 2.76 -1.93 -1.37
C 0.37 -1.24 -1.47
C 2.01 -0.31 -3.09
N -0.66 -0.68 2.03
N -1.96 -0.38 2.04
H -3.15 -0.72 -0.67
H -4.46 -0.46 -1.82
H -4.83 -0.96 -0.16
H -5.27 1.50 -0.46
H -3.59 1.75 -0.93
H -0.86 2.30 0.60
H 2.28 2.04 2.90
H 3.56 2.02 1.69
H 2.03 2.83 1.35
H 3.57 -1.23 1.81
H 1.98 -2.02 1.80
H 2.42 -0.94 3.12
H 3.17 0.69 -0.83
H 1.56 1.29 -1.06
H 2.58 -2.74 -2.07
H 3.80 -1.61 -1.48
H 2.63 -2.32 -0.36
H -0.34 -0.42 -1.62
H 0.14 -2.02 -2.20
H 0.19 -1.66 -0.48
H 1.32 0.50 -3.33
H 3.03 0.04 -3.24
H 1.82 -1.13 -3.78
H -2.64 -0.99 2.48

CCS(=O)(=O)c1ccc([C@@H](C(=O)c2ccnc(Cl)c2)[N+](=O)[O-])[nH]1, C13H12ClN3O5S:

Vibrational wavenumbers, cm⁻¹: 12, 20, 22, 37, 52, 66, 80, 85, 106, 121, 134, 154, 186, 196, 203, 222, 232, 288, 304, 327, 344, 360, 377, 412, 422, 436, 462, 479, 510, 532, 569, 594, 602, 643, 670, 683, 701, 738, 750, 754, 782, 799, 810, 830, 863, 885, 909, 926, 929, 974, 988, 996, 1002, 1018, 1054, 1056, 1064, 1087, 1116, 1142, 1146, 1182, 1220, 1255, 1262, 1267, 1290, 1305, 1313, 1320, 1328, 1384, 1385, 1410, 1422, 1449, 1454, 1472, 1495, 1496, 1506, 1514, 1598, 1599, 1629, 1632, 1760, 3051, 3062, 3120, 3131, 3140, 3145, 3192, 3216, 3228, 3245, 3269, 3608
Zero-point energy: 655.6 kJ/mol
Entropy at 298.15 K (vibrations below 60 cm^-1 counted as 60): 648.1 J/(mol K)
Rotational constants (GHz): 0.347, 0.120, 0.105

35
CCS(=O)(=O)c1ccc([C@@H](C(=O)c2ccnc(Cl)c2)[N+](=O)[O-])[nH]1
C 2.25 -2.98 -2.21
C 0.91 -3.65 -2.42
S -0.28 -3.23 -1.17
O 0.32 -3.48 0.11
O -1.53 -3.83 -1.53
C -0.43 -1.50 -1.29
C -1.12 -0.71 -2.18
C -0.79 0.63 -1.86
C 0.08 0.60 -0.79
C 0.73 1.71 -0.05
C 0.62 1.48 1.46
O 1.52 0.92 2.05
C -0.62 1.94 2.15
C -1.76 2.36 1.47
C -2.86 2.76 2.21
N -2.88 2.78 3.55
C -1.78 2.37 4.17
Cl -1.82 2.41 5.90
C -0.63 1.93 3.54
N 2.20 1.83 -0.37
O 2.78 0.87 -0.83
O 2.70 2.91 -0.10
N 0.28 -0.71 -0.45
H 2.68 -3.27 -1.25
H 2.16 -1.89 -2.23
H 2.94 -3.28 -2.99
H 0.45 -3.38 -3.37
H 0.97 -4.73 -2.36
H -1.78 -1.06 -2.95
H -1.15 1.52 -2.35
H 0.30 2.66 -0.34
H -1.82 2.35 0.39
H -3.77 3.08 1.72
H 0.24 1.61 4.10
H 0.89 -1.06 0.27